# Calculated bond lengths and angles (isolated molecules, atoms numbered as in the SMILES, hydrogens last)

## C[C@@H](S[C@H](CO)Oc1nc(N(C)C)no1)S(=O)(=O)NCO

bond: length (Å)
C1-C2: 1.522
C2-S3: 1.809
S3-C4: 1.801
C4-C5: 1.521
C5-O6: 1.407
C4-O7: 1.441
O7-C8: 1.319
C8:N9: 1.291
N9:C10: 1.381
C10-N11: 1.358
N11-C12: 1.450
N11-C13: 1.451
C10:N14: 1.316
N14:O15: 1.433
C2-S16: 1.797
S16=O17: 1.428
S16=O18: 1.433
S16-N19: 1.628
N19-C20: 1.464
C20-O21: 1.395
O15:C8: 1.319
C1-H22: 1.088
C1-H23: 1.088
C1-H24: 1.087
C2-H25: 1.091
C4-H26: 1.086
C5-H27: 1.088
C5-H28: 1.094
O6-H29: 0.961
C12-H30: 1.094
C12-H31: 1.087
C12-H32: 1.086
C13-H33: 1.088
C13-H34: 1.084
C13-H35: 1.095
N19-H36: 1.011
C20-H37: 1.086
C20-H38: 1.087
O21-H39: 0.963

angle: value (degrees)
C1-C2-S3: 115.2
C1-C2-S16: 109.1
S3-C2-S16: 113.4
C2-S3-C4: 104.1
S3-C4-C5: 109.5
S3-C4-O7: 108.7
C5-C4-O7: 108.5
C4-C5-O6: 111.3
C4-O7-C8: 114.8
O7-C8-N9: 128.6
O7-C8-O15: 114.9
N9-C8-O15: 116.5
C8-N9-C10: 100.7
N9-C10-N11: 121.9

## C[C@@H](SC1CCNCC1)c1nnon1

bond: length (Å)
C1-C2: 1.523
C2-S3: 1.821
S3-C4: 1.816
C4-C5: 1.527
C5-C6: 1.522
C6-N7: 1.457
N7-C8: 1.457
C8-C9: 1.522
C2-C10: 1.486
C10:N11: 1.387
N11:N12: 1.254
N12:O13: 1.388
O13:N14: 1.357
C9-C4: 1.523
N14:C10: 1.299
C1-H15: 1.088
C1-H16: 1.087
C1-H17: 1.088
C2-H18: 1.089
C4-H19: 1.092
C5-H20: 1.092
C5-H21: 1.091
C6-H22: 1.089
C6-H23: 1.101
N7-H24: 1.010
C8-H25: 1.089
C8-H26: 1.101
C9-H27: 1.092
C9-H28: 1.090

angle: value (degrees)
C1-C2-S3: 107.4
C1-C2-C10: 111.9
S3-C2-C10: 111.1
C2-S3-C4: 103.6
S3-C4-C5: 106.4
S3-C4-C9: 113.8
C5-C4-C9: 110.5
C4-C5-C6: 109.9
C5-C6-N7: 109.4
C6-N7-C8: 111.2
N7-C8-C9: 109.4
C8-C9-C4: 109.7
C2-C10-N11: 123.3
C2-C10-N14: 125.7

## C[C@@H](Sc1cc([N+](=O)[O-])n[nH]1)C(F)(F)F

bond: length (Å)
C1-C2: 1.518
C2-S3: 1.825
S3-C4: 1.742
C4:C5: 1.381
C5:C6: 1.399
C6-N7: 1.448
N7=O8: 1.226
N7-O9: 1.216
C6:N10: 1.324
N10:N11: 1.329
C2-C12: 1.517
C12-F13: 1.332
C12-F14: 1.343
C12-F15: 1.337
N11:C4: 1.362
C1-H16: 1.087
C1-H17: 1.088
C1-H18: 1.088
C2-H19: 1.091
C5-H20: 1.073
N11-H21: 1.006

angle: value (degrees)
C1-C2-S3: 114.2
C1-C2-C12: 111.9
S3-C2-C12: 111.0
C2-S3-C4: 102.5
S3-C4-C5: 130.3
S3-C4-N11: 123.5
C5-C4-N11: 106.0
C4-C5-C6: 103.3
C5-C6-N7: 126.1
C5-C6-N10: 113.8
N7-C6-N10: 120.1
C6-N7-O8: 115.5
C6-N7-O9: 118.4
O8-N7-O9: 126.0

## C[C@@H](Sc1cccc(/C=N/O)c1)[C@@]1(N(C)CN)OCCS1

bond: length (Å)
C1-C2: 1.523
C2-S3: 1.816
S3-C4: 1.766
C4:C5: 1.402
C5:C6: 1.386
C6:C7: 1.392
C7:C8: 1.393
C8-C9: 1.464
C9=N10: 1.277
N10-O11: 1.400
C8:C12: 1.399
C2-C13: 1.544
C13-N14: 1.445
N14-C15: 1.466
N14-C16: 1.458
C16-N17: 1.454
C13-O18: 1.423
O18-C19: 1.418
C19-C20: 1.517
C20-S21: 1.805
C12:C4: 1.390
S21-C13: 1.848
C1-H22: 1.088
C1-H23: 1.090
C1-H24: 1.087
C2-H25: 1.089
C5-H26: 1.082
C6-H27: 1.081
C7-H28: 1.082
C9-H29: 1.088
O11-H30: 0.959
C12-H31: 1.078
C15-H32: 1.086
C15-H33: 1.087
C15-H34: 1.096
C16-H35: 1.098
C16-H36: 1.089
N17-H37: 1.012
N17-H38: 1.011
C19-H39: 1.089
C19-H40: 1.093
C20-H41: 1.087
C20-H42: 1.088

angle: value (degrees)
C1-C2-S3: 108.3
C1-C2-C13: 112.4
S3-C2-C13: 111.7
C2-S3-C4: 104.1
S3-C4-C5: 115.9
S3-C4-C12: 124.5
C5-C4-C12: 119.6
C4-C5-C6: 120.2
C5-C6-C7: 120.3
C6-C7-C8: 119.8
C7-C8-C9: 118.7
C7-C8-C12: 120.1
C9-C8-C12: 121.2
C8-C9-N10: 121.1

## C[C@@H](Sc1cccc(/C=N/O)c1)[C@]1(N(C)CN)OCCS1

bond: length (Å)
C1-C2: 1.522
C2-S3: 1.829
S3-C4: 1.771
C4:C5: 1.391
C5:C6: 1.396
C6:C7: 1.384
C7:C8: 1.401
C8-C9: 1.464
C9=N10: 1.277
N10-O11: 1.398
C8:C12: 1.392
C2-C13: 1.545
C13-N14: 1.445
N14-C15: 1.454
N14-C16: 1.468
C16-N17: 1.442
C13-O18: 1.407
O18-C19: 1.422
C19-C20: 1.516
C20-S21: 1.802
C12:C4: 1.397
S21-C13: 1.879
C1-H22: 1.089
C1-H23: 1.089
C1-H24: 1.089
C2-H25: 1.088
C5-H26: 1.081
C6-H27: 1.081
C7-H28: 1.080
C9-H29: 1.088
O11-H30: 0.960
C12-H31: 1.084
C15-H32: 1.085
C15-H33: 1.098
C15-H34: 1.087
C16-H35: 1.087
C16-H36: 1.097
N17-H37: 1.011
N17-H38: 1.009
C19-H39: 1.092
C19-H40: 1.088
C20-H41: 1.087
C20-H42: 1.088

angle: value (degrees)
C1-C2-S3: 110.1
C1-C2-C13: 112.8
S3-C2-C13: 108.5
C2-S3-C4: 100.1
S3-C4-C5: 119.8
S3-C4-C12: 120.6
C5-C4-C12: 119.6
C4-C5-C6: 119.9
C5-C6-C7: 120.6
C6-C7-C8: 119.8
C7-C8-C9: 122.1
C7-C8-C12: 119.5
C9-C8-C12: 118.4
C8-C9-N10: 120.9

## C[C@@H](Sc1cccc(/C=N\O)c1)[C@@]1(N(C)CN)OCCS1

bond: length (Å)
C1-C2: 1.521
C2-S3: 1.834
S3-C4: 1.774
C4:C5: 1.396
C5:C6: 1.389
C6:C7: 1.388
C7:C8: 1.400
C8-C9: 1.467
C9=N10: 1.282
N10-O11: 1.396
C8:C12: 1.403
C2-C13: 1.544
C13-N14: 1.429
N14-C15: 1.455
N14-C16: 1.473
C16-N17: 1.444
C13-O18: 1.415
O18-C19: 1.417
C19-C20: 1.514
C20-S21: 1.807
C12:C4: 1.392
S21-C13: 1.900
C1-H22: 1.087
C1-H23: 1.089
C1-H24: 1.089
C2-H25: 1.090
C5-H26: 1.082
C6-H27: 1.081
C7-H28: 1.082
C9-H29: 1.084
O11-H30: 0.959
C12-H31: 1.076
C15-H32: 1.097
C15-H33: 1.088
C15-H34: 1.087
C16-H35: 1.092
C16-H36: 1.088
N17-H37: 1.012
N17-H38: 1.011
C19-H39: 1.088
C19-H40: 1.094
C20-H41: 1.088
C20-H42: 1.089

angle: value (degrees)
C1-C2-S3: 111.6
C1-C2-C13: 112.1
S3-C2-C13: 114.5
C2-S3-C4: 99.8
S3-C4-C5: 120.2
S3-C4-C12: 119.1
C5-C4-C12: 120.7
C4-C5-C6: 119.5
C5-C6-C7: 120.0
C6-C7-C8: 121.1
C7-C8-C9: 115.8
C7-C8-C12: 118.7
C9-C8-C12: 125.5
C8-C9-N10: 132.9